**Conformers (computed, isolated molecules, atoms numbered as in the SMILES, hydrogens last, machine-learned potential, ±0.1 kcal/mol)**

CC(C)/C=N/OC(=O)CCl

conformer,shape,energy above the lowest (kcal/mol)
1,C1-C2-C4-N5 -2°; C4-N5-O6-C7 180°; N5-O6-C7-O8 -180°; O6-C7-C9-Cl10 -179°,0.00
2,C1-C2-C4-N5 -119°; C4-N5-O6-C7 -173°; N5-O6-C7-O8 -173°; O6-C7-C9-Cl10 72°,0.22
3,C1-C2-C4-N5 119°; C4-N5-O6-C7 -180°; N5-O6-C7-O8 0°; O6-C7-C9-Cl10 -180°,0.34
4,C1-C2-C4-N5 -118°; C4-N5-O6-C7 -175°; N5-O6-C7-O8 -1°; O6-C7-C9-Cl10 -53°,0.35
5,C1-C2-C4-N5 -2°; C4-N5-O6-C7 175°; N5-O6-C7-O8 0°; O6-C7-C9-Cl10 51°,0.46

CC(C)/C=N\OC(=O)CCl

conformer,shape,energy above the lowest (kcal/mol)
1,C1-C2-C4-N5 -84°; C4-N5-O6-C7 -176°; N5-O6-C7-O8 -179°; O6-C7-C9-Cl10 178°,0.00
2,C1-C2-C4-N5 105°; C4-N5-O6-C7 178°; N5-O6-C7-O8 180°; O6-C7-C9-Cl10 -179°,0.18
3,C1-C2-C4-N5 -115°; C4-N5-O6-C7 173°; N5-O6-C7-O8 173°; O6-C7-C9-Cl10 -73°,0.69
4,C1-C2-C4-N5 -63°; C4-N5-O6-C7 -180°; N5-O6-C7-O8 179°; O6-C7-C9-Cl10 -180°,1.78

CC(C)/C=N/OC(=O)COC(F)(F)F

conformer,shape,energy above the lowest (kcal/mol)
1,C1-C2-C4-N5 -117°; C4-N5-O6-C7 -180°; N5-O6-C7-O8 -180°; O6-C7-C9-O10 177°; C7-C9-O10-C11 98°,0.00
2,C1-C2-C4-N5 -122°; C4-N5-O6-C7 -179°; N5-O6-C7-O8 180°; O6-C7-C9-O10 180°; C7-C9-O10-C11 -177°,0.15
3,C1-C2-C4-N5 119°; C4-N5-O6-C7 -169°; N5-O6-C7-O8 1°; O6-C7-C9-O10 -13°; C7-C9-O10-C11 -90°,0.60
4,C1-C2-C4-N5 -119°; C4-N5-O6-C7 -179°; N5-O6-C7-O8 1°; O6-C7-C9-O10 -176°; C7-C9-O10-C11 94°,0.76
5,C1-C2-C4-N5 -119°; C4-N5-O6-C7 163°; N5-O6-C7-O8 -8°; O6-C7-C9-O10 167°; C7-C9-O10-C11 -91°,0.81

CC(C)/C=N/OC(=O)CS(C)(=O)=O

conformer,shape,energy above the lowest (kcal/mol)
1,C1-C2-C4-N5 -118°; C4-N5-O6-C7 169°; N5-O6-C7-O8 0°; O6-C7-C9-S10 107°; C7-C9-S10-C11 67°,0.00
2,C1-C2-C4-N5 4°; C4-N5-O6-C7 -156°; N5-O6-C7-O8 179°; O6-C7-C9-S10 90°; C7-C9-S10-C11 67°,0.08
3,C1-C2-C4-N5 -123°; C4-N5-O6-C7 154°; N5-O6-C7-O8 180°; O6-C7-C9-S10 -91°; C7-C9-S10-C11 -66°,0.09
4,C1-C2-C4-N5 3°; C4-N5-O6-C7 -156°; N5-O6-C7-O8 3°; O6-C7-C9-S10 -105°; C7-C9-S10-C11 -67°,0.13
5,C1-C2-C4-N5 -122°; C4-N5-O6-C7 170°; N5-O6-C7-O8 0°; O6-C7-C9-S10 106°; C7-C9-S10-C11 67°,0.14

CC(C)/C=N/OC(=O)Cc1ccc(F)cc1

conformer,shape,energy above the lowest (kcal/mol)
1,C1-C2-C4-N5 -124°; C4-N5-O6-C7 -174°; N5-O6-C7-O8 -180°; O6-C7-C9-C10 76°; C7-C9-C10-C11 52°,0.00
2,C1-C2-C4-N5 -113°; C4-N5-O6-C7 -165°; N5-O6-C7-O8 -177°; O6-C7-C9-C10 73°; C7-C9-C10-C11 60°,0.06
3,C1-C2-C4-N5 -120°; C4-N5-O6-C7 169°; N5-O6-C7-O8 178°; O6-C7-C9-C10 -74°; C7-C9-C10-C11 121°,0.08
4,C1-C2-C4-N5 120°; C4-N5-O6-C7 -175°; N5-O6-C7-O8 -1°; O6-C7-C9-C10 -89°; C7-C9-C10-C11 -70°,0.48
5,C1-C2-C4-N5 -118°; C4-N5-O6-C7 179°; N5-O6-C7-O8 -4°; O6-C7-C9-C10 -91°; C7-C9-C10-C11 -70°,0.48

CC(C)/C=N\OC(=O)Cc1ccc(F)cc1

conformer,shape,energy above the lowest (kcal/mol)
1,C1-C2-C4-N5 -157°; C4-N5-O6-C7 -170°; N5-O6-C7-O8 -176°; O6-C7-C9-C10 75°; C7-C9-C10-C11 -121°,0.00
2,C1-C2-C4-N5 -154°; C4-N5-O6-C7 -177°; N5-O6-C7-O8 -179°; O6-C7-C9-C10 80°; C7-C9-C10-C11 -119°,0.02
3,C1-C2-C4-N5 129°; C4-N5-O6-C7 175°; N5-O6-C7-O8 178°; O6-C7-C9-C10 -80°; C7-C9-C10-C11 -65°,0.31
4,C1-C2-C4-N5 -154°; C4-N5-O6-C7 158°; N5-O6-C7-O8 -4°; O6-C7-C9-C10 48°; C7-C9-C10-C11 -96°,0.43